Bond dissociation enthalpy by substituent, computed (isolated molecules, 298.15 K, from a machine-learned potential, ±0.02 eV)

| substituent | molecule | product | bond dissociation enthalpy (eV) |
| --- | --- | --- | --- |
| H | CC(=O)CCC=S | CC(=O)C[CH]C=S + [H] | 3.424 |
| ethyl | CCC(=S)CCC(C)=O | CCC(=S)[CH]CC(C)=O + [H] | 3.584 |
| vinyl | C=CC(=S)CCC(C)=O | C=CC(=S)[CH]CC(C)=O + [H] | 3.584 |
| methyl | CC(=O)CCC(C)=S | CC(=O)C[CH]C(C)=S + [H] | 3.599 |
| acetamido | CC(=O)CCC(=S)NC(C)=O | CC(=O)C[CH]C(=S)NC(C)=O + [H] | 3.798 |
| hydroxy | CC(=O)CCC(O)=S | CC(=O)C[CH]C(O)=S + [H] | 3.853 |
| amino | CC(=O)CCC(N)=S | CC(=O)C[CH]C(N)=S + [H] | 3.909 |